## Conformers of N/N=C\S (computed, isolated molecules, atoms numbered as in the SMILES, hydrogens last, ±0.4 kJ/mol)

conformer: shape, energy above the lowest (kJ/mol)
1: H5-N1-N2-C3 -163°; N2-C3-S4-H8 -32°, 0.00
2: H5-N1-N2-C3 -160°; N2-C3-S4-H8 165°, 0.85